# Conformers (computed, isolated molecules, atoms numbered as in the SMILES, hydrogens last, ±0.4 kJ/mol)

## C=CCC[C@@H](C)C(C)C

conformer,shape,ΔE (kJ/mol)
1,C1-C2-C3-C4 122°; C2-C3-C4-C5 -60°; C3-C4-C5-C6 177°; C4-C5-C7-C8 175°,0.00
2,C1-C2-C3-C4 -119°; C2-C3-C4-C5 -172°; C3-C4-C5-C6 178°; C4-C5-C7-C8 175°,0.93

## COC/C(=N\C[C@@H]1CO1)OC

conformer,shape,ΔE (kJ/mol)
1,C1-O2-C3-C4 64°; O2-C3-C4-N5 63°; C4-N5-C6-C7 93°; N5-C6-C7-C8 18°; C3-C4-O10-C11 180°,0.00
2,C1-O2-C3-C4 -65°; O2-C3-C4-N5 -64°; C4-N5-C6-C7 -99°; N5-C6-C7-C8 148°; C3-C4-O10-C11 179°,0.87
3,C1-O2-C3-C4 -66°; O2-C3-C4-N5 -56°; C4-N5-C6-C7 117°; N5-C6-C7-C8 22°; C3-C4-O10-C11 179°,1.77
4,C1-O2-C3-C4 -180°; O2-C3-C4-N5 71°; C4-N5-C6-C7 95°; N5-C6-C7-C8 18°; C3-C4-O10-C11 179°,2.77
5,C1-O2-C3-C4 70°; O2-C3-C4-N5 -154°; C4-N5-C6-C7 91°; N5-C6-C7-C8 20°; C3-C4-O10-C11 178°,5.86

## CN(C)C[C@@H](C#N)CCO

conformer,shape,ΔE (kJ/mol)
1,C1-N2-C4-C5 -81°; N2-C4-C5-C6 151°; C4-C5-C8-C9 51°; C5-C8-C9-O10 50°; C8-C9-O10-H24 -79°; hydrogen bond O10-H···N2 1.97 Å,0.00
2,C1-N2-C4-C5 -65°; N2-C4-C5-C6 -172°; C4-C5-C8-C9 -49°; C5-C8-C9-O10 80°; C8-C9-O10-H24 -17°; hydrogen bond O10-H···N2 1.92 Å,1.98
3,C1-N2-C4-C5 -70°; N2-C4-C5-C6 179°; C4-C5-C8-C9 168°; C5-C8-C9-O10 -62°; C8-C9-O10-H24 -73°,8.25
4,C1-N2-C4-C5 -167°; N2-C4-C5-C6 -80°; C4-C5-C8-C9 170°; C5-C8-C9-O10 -61°; C8-C9-O10-H24 174°,9.09
5,C1-N2-C4-C5 -67°; N2-C4-C5-C6 84°; C4-C5-C8-C9 180°; C5-C8-C9-O10 -60°; C8-C9-O10-H24 172°,11.22

## C=C[C@@H](OC/C=C\CC(C)=O)C1CCC1

conformer,shape,ΔE (kJ/mol)
1,C1-C2-C3-O4 125°; C2-C3-O4-C5 -69°; C3-O4-C5-C6 173°; O4-C5-C6-C7 -58°; C6-C7-C8-C9 83°,0.00
2,C1-C2-C3-O4 120°; C2-C3-O4-C5 -77°; C3-O4-C5-C6 172°; O4-C5-C6-C7 -65°; C6-C7-C8-C9 88°,2.47
3,C1-C2-C3-O4 -15°; C2-C3-O4-C5 -75°; C3-O4-C5-C6 -64°; O4-C5-C6-C7 110°; C6-C7-C8-C9 -108°,4.53
4,C1-C2-C3-O4 -11°; C2-C3-O4-C5 -79°; C3-O4-C5-C6 -72°; O4-C5-C6-C7 115°; C6-C7-C8-C9 106°,7.58
5,C1-C2-C3-O4 -13°; C2-C3-O4-C5 -80°; C3-O4-C5-C6 163°; O4-C5-C6-C7 -116°; C6-C7-C8-C9 131°,9.43

## CC(=O)C[P@@H]C(C)=O

conformer,shape,ΔE (kJ/mol)
1,C1-C2-C4-P5 137°; C2-C4-P5-C6 -50°; C4-P5-C6-C7 153°,0.00
2,C1-C2-C4-P5 -84°; C2-C4-P5-C6 -176°; C4-P5-C6-C7 151°,8.60
3,C1-C2-C4-P5 -72°; C2-C4-P5-C6 -43°; C4-P5-C6-C7 -57°,9.24
4,C1-C2-C4-P5 -166°; C2-C4-P5-C6 -166°; C4-P5-C6-C7 157°,9.46
5,C1-C2-C4-P5 -157°; C2-C4-P5-C6 -56°; C4-P5-C6-C7 -43°,15.60

## CCC[C@@H](CO)c1ccco1

conformer,shape,ΔE (kJ/mol)
1,C1-C2-C3-C4 180°; C2-C3-C4-C5 174°; C3-C4-C5-O6 56°; C4-C5-O6-H22 53°; C3-C4-C7-C8 118°,0.00
2,C1-C2-C3-C4 -180°; C2-C3-C4-C5 170°; C3-C4-C5-O6 61°; C4-C5-O6-H22 60°; C3-C4-C7-C8 -38°,0.28
3,C1-C2-C3-C4 -62°; C2-C3-C4-C5 -179°; C3-C4-C5-O6 57°; C4-C5-O6-H22 53°; C3-C4-C7-C8 118°,0.81
4,C1-C2-C3-C4 174°; C2-C3-C4-C5 57°; C3-C4-C5-O6 52°; C4-C5-O6-H22 55°; C3-C4-C7-C8 111°,1.30
5,C1-C2-C3-C4 74°; C2-C3-C4-C5 168°; C3-C4-C5-O6 -175°; C4-C5-O6-H22 -53°; C3-C4-C7-C8 136°,2.01